**Geometry and vibrations (computed, isolated molecules, Å, at the energy minimum)**

CC(C)[C@H]1CCC[C@H]1/N=N/[C@@H]1CCCS1, C12H22N2S:

37
CC(C)[C@H]1CCC[C@H]1/N=N/[C@@H]1CCCS1
C -2.387 -2.084 -1.688
C -1.271 -1.176 -1.182
C -0.064 -1.260 -2.109
C -1.771 0.259 -1.038
C -2.953 0.434 -0.067
C -2.852 1.874 0.486
C -1.599 2.479 -0.168
C -0.735 1.277 -0.535
N -0.129 0.755 0.693
N 1.096 0.597 0.598
C 1.681 0.039 1.827
C 3.035 0.687 2.075
C 4.016 0.010 1.128
C 3.813 -1.490 1.307
S 2.018 -1.725 1.545
H -3.242 -2.091 -1.013
H -2.033 -3.109 -1.794
H -2.734 -1.747 -2.668
H -0.967 -1.525 -0.189
H 0.781 -0.690 -1.725
H -0.317 -0.877 -3.101
H 0.258 -2.296 -2.224
H -2.074 0.612 -2.031
H -2.864 -0.290 0.744
H -3.905 0.250 -0.562
H -2.737 1.854 1.567
H -3.739 2.464 0.264
H -1.076 3.186 0.475
H -1.858 2.998 -1.092
H 0.046 1.501 -1.263
H 0.976 0.144 2.651
H 2.971 1.763 1.910
H 3.324 0.513 3.112
H 5.048 0.294 1.334
H 3.777 0.291 0.104
H 4.130 -2.062 0.440
H 4.335 -1.860 2.188

Frequencies (harmonic, cm-1): 19, 51, 64, 74, 91, 99, 116, 179, 182, 198, 238, 250, 277, 305, 330, 380, 411, 431, 453, 491, 509, 538, 595, 661, 690, 699, 768, 808, 844, 855, 880, 896, 906, 914, 927, 935, 956, 976, 989, 997, 1000, 1029, 1042, 1058, 1065, 1071, 1107, 1143, 1162, 1176, 1183, 1204, 1219, 1228, 1231, 1251, 1271, 1285, 1300, 1305, 1309, 1326, 1329, 1342, 1346, 1356, 1363, 1369, 1371, 1402, 1405, 1422, 1480, 1488, 1489, 1493, 1494, 1500, 1505, 1511, 1517, 1520, 1598, 2996, 3019, 3023, 3029, 3049, 3051, 3053, 3060, 3067, 3068, 3072, 3084, 3094, 3095, 3099, 3103, 3104, 3114, 3114, 3120, 3122, 3132
Zero-point energy: 207.2 kcal/mol
Entropy at 298.15 K (vibrations below 60 cm^-1 counted as 60): 532.7 J/(mol K)
Rotational constants (GHz): 0.867, 0.326, 0.270

CC(C)[C@H]1CCC[C@@H]1/N=N/[C@H]1CCCS1, C12H22N2S:

37
CC(C)[C@H]1CCC[C@@H]1/N=N/[C@H]1CCCS1
C -1.390 -1.625 0.789
C -2.259 -0.942 -0.261
C -3.065 -1.985 -1.027
C -1.422 -0.090 -1.214
C -2.215 0.579 -2.346
C -1.368 1.789 -2.723
C -0.946 2.327 -1.359
C -0.672 1.075 -0.512
N 0.768 0.793 -0.539
N 1.250 0.612 0.589
C 2.684 0.290 0.536
C 3.387 0.943 1.716
C 3.086 0.073 2.930
C 3.402 -1.359 2.515
S 2.872 -1.502 0.774
H -0.683 -2.307 0.310
H -2.005 -2.207 1.475
H -0.807 -0.913 1.370
H -2.961 -0.271 0.248
H -3.768 -1.529 -1.723
H -3.630 -2.614 -0.340
H -2.397 -2.633 -1.599
H -0.660 -0.737 -1.665
H -2.401 -0.097 -3.179
H -3.185 0.913 -1.965
H -0.489 1.465 -3.283
H -1.902 2.522 -3.325
H -1.771 2.882 -0.910
H -0.079 2.986 -1.392
H -0.988 1.197 0.526
H 3.088 0.567 -0.437
H 3.037 1.968 1.841
H 4.460 0.964 1.520
H 2.028 0.157 3.176
H 3.669 0.368 3.801
H 4.470 -1.564 2.575
H 2.865 -2.094 3.108

Frequencies (harmonic, cm-1): 16, 39, 59, 75, 88, 111, 152, 180, 189, 240, 247, 266, 276, 324, 329, 375, 408, 429, 471, 493, 511, 524, 572, 606, 663, 700, 766, 837, 860, 867, 884, 904, 912, 919, 931, 937, 953, 976, 986, 992, 1008, 1013, 1046, 1064, 1068, 1086, 1096, 1131, 1162, 1177, 1182, 1200, 1209, 1223, 1232, 1263, 1271, 1277, 1298, 1301, 1324, 1328, 1333, 1345, 1350, 1354, 1358, 1368, 1372, 1394, 1406, 1426, 1480, 1485, 1489, 1493, 1494, 1500, 1505, 1510, 1512, 1518, 1594, 2994, 3010, 3022, 3026, 3029, 3044, 3049, 3052, 3057, 3060, 3067, 3086, 3096, 3101, 3101, 3102, 3103, 3111, 3114, 3115, 3118, 3131
Zero-point energy: 207.1 kcal/mol
Entropy at 298.15 K (vibrations below 60 cm^-1 counted as 60): 528.7 J/(mol K)
Rotational constants (GHz): 0.907, 0.294, 0.247

CC(C)[C@H]1CCC[C@@H]1S(=O)(=O)c1nc[nH]n1, C10H17N3O2S:

33
CC(C)[C@H]1CCC[C@@H]1S(=O)(=O)c1nc[nH]n1
C 1.275 1.228 2.190
C 1.241 -0.276 1.948
C 2.509 -0.914 2.506
C 1.072 -0.629 0.468
C 1.058 -2.146 0.197
C 0.151 -2.330 -1.013
C -0.981 -1.346 -0.735
C -0.271 -0.124 -0.130
S 0.055 1.091 -1.387
O 0.725 2.211 -0.800
O 0.599 0.457 -2.548
C -1.589 1.623 -1.787
N -2.466 2.027 -0.828
C -3.513 2.381 -1.543
N -3.262 2.195 -2.850
N -2.023 1.696 -3.030
H 0.377 1.731 1.836
H 2.120 1.677 1.666
H 1.384 1.436 3.254
H 0.379 -0.698 2.480
H 2.500 -1.999 2.414
H 3.384 -0.537 1.972
H 2.631 -0.666 3.560
H 1.905 -0.178 -0.081
H 0.622 -2.657 1.061
H 2.059 -2.546 0.048
H -0.202 -3.353 -1.132
H 0.671 -2.036 -1.924
H -1.571 -1.101 -1.619
H -1.662 -1.753 0.014
H -0.882 0.401 0.604
H -4.445 2.765 -1.166
H -3.850 2.370 -3.645

Frequencies (harmonic, cm-1): 31, 33, 62, 83, 88, 163, 167, 184, 207, 234, 251, 258, 275, 314, 340, 349, 371, 422, 441, 454, 531, 573, 583, 632, 659, 682, 734, 760, 856, 875, 882, 905, 910, 932, 938, 957, 979, 981, 996, 996, 1038, 1079, 1089, 1105, 1121, 1158, 1168, 1178, 1187, 1200, 1222, 1252, 1276, 1280, 1285, 1303, 1326, 1332, 1349, 1354, 1357, 1365, 1384, 1397, 1409, 1423, 1430, 1477, 1488, 1490, 1496, 1500, 1512, 1512, 1518, 1531, 2990, 3020, 3029, 3030, 3038, 3049, 3066, 3094, 3100, 3102, 3106, 3110, 3119, 3121, 3125, 3273, 3667
Zero-point energy: 174.0 kcal/mol
Entropy at 298.15 K (vibrations below 60 cm^-1 counted as 60): 522.8 J/(mol K)
Rotational constants (GHz): 0.923, 0.323, 0.292

CC(C)[C@H]1CCC[C@@H]1S[C@]1(CC(=O)c2csnn2)CCCCO1, C17H26N2O2S2:

49
CC(C)[C@H]1CCC[C@@H]1S[C@]1(CC(=O)c2csnn2)CCCCO1
C 0.869 -3.567 2.110
C 0.157 -2.374 1.480
C -1.317 -2.376 1.871
C 0.389 -2.347 -0.033
C -0.292 -3.435 -0.864
C -0.086 -2.939 -2.291
C -0.367 -1.434 -2.198
C -0.041 -1.038 -0.735
S 1.324 0.141 -0.518
C 0.604 1.813 -0.787
C 0.376 2.467 0.591
C -0.466 1.614 1.505
O -1.610 1.296 1.235
C 0.119 1.171 2.795
C -0.559 0.434 3.736
S 0.487 0.127 5.007
N 1.764 0.978 4.281
N 1.409 1.455 3.147
C -0.633 1.806 -1.679
C -1.000 3.221 -2.120
C 0.207 3.898 -2.755
C 1.392 3.827 -1.812
O 1.677 2.482 -1.438
H 0.448 -4.506 1.748
H 1.933 -3.559 1.875
H 0.763 -3.554 3.195
H 0.616 -1.463 1.877
H -1.414 -2.337 2.957
H -1.860 -1.526 1.457
H -1.810 -3.291 1.539
H 1.469 -2.459 -0.193
H -1.360 -3.474 -0.636
H 0.128 -4.424 -0.688
H -0.720 -3.440 -3.021
H 0.952 -3.106 -2.584
H 0.223 -0.863 -2.911
H -1.420 -1.230 -2.401
H -0.921 -0.630 -0.242
H -0.141 3.423 0.486
H 1.352 2.641 1.039
H -1.578 0.094 3.675
H -1.466 1.337 -1.159
H -0.395 1.213 -2.562
H -1.351 3.807 -1.267
H -1.831 3.174 -2.825
H -0.005 4.941 -2.996
H 0.468 3.388 -3.685
H 2.305 4.184 -2.283
H 1.211 4.440 -0.922

Frequencies (harmonic, cm-1): 19, 24, 42, 50, 57, 66, 79, 99, 106, 121, 156, 175, 178, 182, 211, 235, 241, 254, 266, 270, 284, 324, 327, 358, 375, 395, 426, 448, 464, 470, 496, 500, 503, 546, 552, 574, 597, 599, 669, 696, 710, 754, 800, 831, 834, 837, 856, 863, 883, 897, 906, 908, 916, 925, 935, 938, 956, 964, 976, 978, 1015, 1018, 1032, 1047, 1054, 1061, 1070, 1096, 1104, 1111, 1124, 1158, 1177, 1187, 1198, 1206, 1221, 1222, 1237, 1247, 1255, 1266, 1300, 1304, 1306, 1315, 1316, 1328, 1332, 1342, 1350, 1357, 1361, 1370, 1381, 1383, 1392, 1396, 1408, 1409, 1423, 1474, 1476, 1487, 1491, 1493, 1496, 1503, 1506, 1509, 1512, 1515, 1517, 1519, 1728, 2986, 3008, 3024, 3026, 3029, 3037, 3039, 3040, 3046, 3047, 3053, 3068, 3085, 3092, 3094, 3094, 3099, 3101, 3105, 3107, 3110, 3113, 3116, 3132, 3133, 3268
Zero-point energy: 260.6 kcal/mol
Entropy at 298.15 K (vibrations below 60 cm^-1 counted as 60): 667.6 J/(mol K)
Rotational constants (GHz): 0.271, 0.201, 0.135